Calculated conformers (isolated molecules, atoms numbered as in the SMILES, hydrogens last, ±0.4 kJ/mol)

CC(=O)c1cc(C)nc(CO)c1:

{"conformer": "1", "shape": "C1-C2-C4-C5 -179°; N8-C9-C10-O11 0°; C9-C10-O11-H22 0°; hydrogen bond O11-H···N8 1.97 Å", "delta_e_kj_per_mol": 0.0}
{"conformer": "2", "shape": "C1-C2-C4-C5 0°; N8-C9-C10-O11 -4°; C9-C10-O11-H22 4°; hydrogen bond O11-H···N8 1.98 Å", "delta_e_kj_per_mol": 0.7}
{"conformer": "3", "shape": "C1-C2-C4-C5 0°; N8-C9-C10-O11 0°; C9-C10-O11-H22 0°; hydrogen bond O11-H···N8 1.98 Å", "delta_e_kj_per_mol": 2.5}
{"conformer": "4", "shape": "C1-C2-C4-C5 -179°; N8-C9-C10-O11 165°; C9-C10-O11-H22 -75°", "delta_e_kj_per_mol": 9.0}

CC(=O)c1cc(C2CC2)cc(-c2ccccc2)n1:

{"conformer": "1", "shape": "C1-C2-C4-C5 179°; C5-C6-C7-C8 36°; C10-C11-C12-C13 26°", "delta_e_kj_per_mol": 0.0}
{"conformer": "2", "shape": "C1-C2-C4-C5 180°; C5-C6-C7-C8 145°; C10-C11-C12-C13 25°", "delta_e_kj_per_mol": 1.1}
{"conformer": "3", "shape": "C1-C2-C4-C5 -179°; C5-C6-C7-C8 138°; C10-C11-C12-C13 154°", "delta_e_kj_per_mol": 7.7}

CC(=O)c1cc(CO)nc(-c2ccccc2)c1:

{"conformer": "1", "shape": "C1-C2-C4-C5 0°; C5-C6-C7-O8 -180°; C6-C7-O8-H24 -3°; N9-C10-C11-C12 -26°; hydrogen bond O8-H···N9 1.98 Å", "delta_e_kj_per_mol": 0.0}
{"conformer": "2", "shape": "C1-C2-C4-C5 180°; C5-C6-C7-O8 179°; C6-C7-O8-H24 -2°; N9-C10-C11-C12 153°; hydrogen bond O8-H···N9 1.98 Å", "delta_e_kj_per_mol": 0.5}

CC(C)(C)c1cc(Br)cc(S)n1:

{"conformer": "1", "shape": "C1-C2-C5-C6 0°; C9-C10-S11-H24 -179°", "delta_e_kj_per_mol": 0.0}
{"conformer": "2", "shape": "C1-C2-C5-C6 1°; C9-C10-S11-H24 1°", "delta_e_kj_per_mol": 3.0}
{"conformer": "3", "shape": "C1-C2-C5-C6 -180°; C9-C10-S11-H24 -180°", "delta_e_kj_per_mol": 4.1}
{"conformer": "4", "shape": "C1-C2-C5-C6 -60°; C9-C10-S11-H24 0°", "delta_e_kj_per_mol": 7.2}